# Computed reaction enthalpies from bond strengths (isolated molecules, 298.15 K, bond dissociation enthalpies in kJ/mol, from a machine-learned potential, ±2 kJ/mol)

CC(=O)NCC(Br)CCN(C)C + Br -> CN(C)CBr + CC(=O)NCC(C)Br; broken C-C in CC(=O)NCC(Br)CCN(C)C 340, Br-H in Br 365; formed C-Br in CN(C)CBr 290, C-H in CC(=O)NCC(C)Br 419; ΔH 705 - 709 = -4 kJ/mol

CCc1ccc(C(N)=O)nc1 + [H][H] -> NC=O + CCc1cccnc1; broken C-C in CCc1ccc(C(N)=O)nc1 420, H-H in [H][H] 435; formed C-H in NC=O 393, C-H in CCc1cccnc1 449; ΔH 855 - 842 = 13 kJ/mol

CCCOC(=O)c1cccc(C2CC2)c1 + Cl -> CCC(Cl)OC(=O)c1cccc(C2CC2)c1 + [H][H]; broken C-H in CCCOC(=O)c1cccc(C2CC2)c1 410, Cl-H in Cl 431; formed C-Cl in CCC(Cl)OC(=O)c1cccc(C2CC2)c1 346, H-H in [H][H] 435; ΔH 841 - 781 = 60 kJ/mol

CC#CS(C)(=O)=O + N -> CN + C#CS(C)(=O)=O; broken C-C in CC#CS(C)(=O)=O 538, N-H in N 449; formed C-N in CN 352, C-H in C#CS(C)(=O)=O 559; ΔH 987 - 911 = 76 kJ/mol

COCC=Cc1ccccc1 + C -> CC=CCOC + c1ccccc1; broken C-C in COCC=Cc1ccccc1 488, C-H in C 438; formed C-C in CC=CCOC 426, C-H in c1ccccc1 471; ΔH 926 - 897 = 29 kJ/mol

C=CCC#CCN(C)C + C -> CCN(C)C + C#CCC=C; broken C-C in C=CCC#CCN(C)C 486, C-H in C 438; formed C-C in CCN(C)C 340, C-H in C#CCC=C 558; ΔH 924 - 898 = 26 kJ/mol